# Bonds broken and formed, calculated (isolated molecules, 298.15 K, bond dissociation enthalpies in kcal/mol, ±0.5 kcal/mol)

C#Cc1cc([N+](=O)[O-])no1 + CCl -> C + C#Cc1onc([N+](=O)[O-])c1Cl
Broken: H-C in C#Cc1cc([N+](=O)[O-])no1 124.3, C-Cl in CCl 83.6
Formed: H-C in C 104.7, C-Cl in C#Cc1onc([N+](=O)[O-])c1Cl 99.9
ΔH = 207.9 - 204.6 = 3.3 kcal/mol